Calculated conformers (isolated molecules, atoms numbered as in the SMILES, hydrogens last, from a machine-learned potential, ±0.4 kJ/mol)

**C[C@@H]1C[C@@]2(S(=O)(=O)c3cnco3)[C@H](N)CCS[C@@H]12**

conformer: shape | ΔE (kJ/mol)
1: C3-C4-S5-O6 -63°; C4-S5-C8-C9 124°; C4-C13-N14-H28 160°; C3 on C4 axial; S5 on C4 axial; N14 on C13 equatorial; C2 on C18 axial | 0.0
2: C3-C4-S5-O6 174°; C4-S5-C8-C9 103°; C4-C13-N14-H28 46°; C3 on C4 axial; S5 on C4 axial; N14 on C13 equatorial; C2 on C18 axial | 1.4
3: C3-C4-S5-O6 -68°; C4-S5-C8-C9 -99°; C4-C13-N14-H28 161°; C3 on C4 axial; S5 on C4 axial; N14 on C13 equatorial; C2 on C18 axial; hydrogen bond N14-H···O7 2.28 Å | 2.1
4: C3-C4-S5-O6 161°; C4-S5-C8-C9 -101°; C4-C13-N14-H28 54°; C3 on C4 axial; S5 on C4 axial; N14 on C13 equatorial; C2 on C18 axial | 2.4
5: C3-C4-S5-O6 -36°; C4-S5-C8-C9 101°; C4-C13-N14-H28 -52° | 2.8

**C[C@@H]1C[C@@]2(S(=O)(=O)c3cnco3)[C@H](N)CCS[C@H]12**

1: C3-C4-S5-O6 126°; C4-S5-C8-C9 -105°; C4-C13-N14-H28 -73°; C3 on C4 equatorial; S5 on C4 axial; N14 on C13 equatorial; C2 on C18 equatorial; hydrogen bond N14-H···O6 2.06 Å | 0.0
2: C3-C4-S5-O6 124°; C4-S5-C8-C9 104°; C4-C13-N14-H28 -72°; C3 on C4 equatorial; S5 on C4 axial; N14 on C13 equatorial; C2 on C18 equatorial; hydrogen bond N14-H···O6 2.05 Å | 0.3
3: C3-C4-S5-O6 65°; C4-S5-C8-C9 97°; C4-C13-N14-H28 54°; C3 on C4 equatorial; S5 on C4 axial; N14 on C13 equatorial; C2 on C18 equatorial | 1.2
4: C3-C4-S5-O6 -71°; C4-S5-C8-C9 85°; C4-C13-N14-H28 -85°; C3 on C4 equatorial; S5 on C4 axial; N14 on C13 equatorial; C2 on C18 equatorial; hydrogen bond N14-H···O7 2.26 Å | 1.5

**ClCCOCOCCc1ccccc1**

1: Cl1-C2-C3-O4 -68°; C2-C3-O4-C5 -179°; C3-O4-C5-O6 67°; O4-C5-O6-C7 68°; C5-O6-C7-C8 -153° | 0.0
2: Cl1-C2-C3-O4 -66°; C2-C3-O4-C5 180°; C3-O4-C5-O6 -60°; O4-C5-O6-C7 -63°; C5-O6-C7-C8 164° | 0.9
3: Cl1-C2-C3-O4 170°; C2-C3-O4-C5 58°; C3-O4-C5-O6 52°; O4-C5-O6-C7 67°; C5-O6-C7-C8 -165° | 6.8
4: Cl1-C2-C3-O4 69°; C2-C3-O4-C5 -168°; C3-O4-C5-O6 66°; O4-C5-O6-C7 65°; C5-O6-C7-C8 175° | 7.4
5: Cl1-C2-C3-O4 180°; C2-C3-O4-C5 178°; C3-O4-C5-O6 65°; O4-C5-O6-C7 65°; C5-O6-C7-C8 173° | 7.5

**O=CC=C=CCC(F)F**

1: O1-C2-C3-C4 180°; C4-C5-C6-C7 116°; C5-C6-C7-F8 178° | 0.0
2: O1-C2-C3-C4 -180°; C4-C5-C6-C7 -118°; C5-C6-C7-F8 60° | 1.1
3: O1-C2-C3-C4 -179°; C4-C5-C6-C7 112°; C5-C6-C7-F8 -66° | 3.4
4: O1-C2-C3-C4 180°; C4-C5-C6-C7 4°; C5-C6-C7-F8 -60° | 8.2

**NS(=O)(=O)[C@@H]1CCC[C@@H]2SCOC[C@@H]2CC1**

1: H17-N1-S2-O3 -4°; N1-S2-C5-C6 -174°; C8 on C9 equatorial; C15 on C14 axial | 0.0
2: H17-N1-S2-O3 -130°; N1-S2-C5-C6 -61°; C8 on C9 equatorial; C15 on C14 axial | 0.7
3: H17-N1-S2-O3 -4°; N1-S2-C5-C6 61°; C8 on C9 equatorial; C15 on C14 axial | 3.7
4: H17-N1-S2-O3 -3°; N1-S2-C5-C6 -62°; C8 on C9 equatorial; C15 on C14 axial | 5.1
5: H17-N1-S2-O3 -127°; N1-S2-C5-C6 65°; C8 on C9 equatorial; C15 on C14 axial | 10.5

**NS(=O)(=O)[C@@H]1CCC[C@@H]2SCOC[C@H]2CC1**

1: H17-N1-S2-O3 -4°; N1-S2-C5-C6 67°; C8 on C9 equatorial; C15 on C14 equatorial | 0.0
2: H17-N1-S2-O3 123°; N1-S2-C5-C6 -57°; C8 on C9 equatorial; C15 on C14 equatorial | 0.2
3: H17-N1-S2-O3 2°; N1-S2-C5-C6 -172°; C8 on C9 equatorial; C15 on C14 equatorial | 0.9
4: H17-N1-S2-O3 1°; N1-S2-C5-C6 -59°; C8 on C9 equatorial; C15 on C14 equatorial | 1.0
5: H17-N1-S2-O3 -129°; N1-S2-C5-C6 -62°; C8 on C9 equatorial; C15 on C14 equatorial | 5.5